# Conformers of C(=N/[C@H]1CCCOCC1)/c1ccc[nH]1, computed (gas phase, atoms numbered as in the SMILES, hydrogens last, ±0.004 eV)

conformer: shape | relative energy (eV)
1: C1-N2-C3-C4 87°; N2-C1-C10-C11 -11° | 0.000
2: C1-N2-C3-C4 152°; N2-C1-C10-C11 9° | 0.010
3: C1-N2-C3-C4 146°; N2-C1-C10-C11 13° | 0.018
4: C1-N2-C3-C4 145°; N2-C1-C10-C11 13° | 0.058
5: C1-N2-C3-C4 89°; N2-C1-C10-C11 -17° | 0.068